Reaction enthalpies from bond strengths (calculated, gas phase, 298.15 K, bond dissociation enthalpies in kJ/mol, from a machine-learned potential, ±2 kJ/mol)

O=C(Cc1ccco1)N=CC(F)F + methane (C) -> 2-ethylfuran (CCc1ccco1) + O=CN=CC(F)F
Broken: C-C in O=C(Cc1ccco1)N=CC(F)F 230.6, C-H in methane (C) 438.0
Formed: C-C in 2-ethylfuran (CCc1ccco1) 312.3, C-H in O=CN=CC(F)F 307.5
ΔH = 668.6 - 619.8 = 48.8 kJ/mol

C#Cc1ccc2c(C=C)c[nH]c2c1 + hydrogen sulfide (S) -> mercaptoacetylene (C#CS) + C=Cc1c[nH]c2ccccc12
Broken: C-C in C#Cc1ccc2c(C=C)c[nH]c2c1 587.6, S-H in hydrogen sulfide (S) 380.5
Formed: C-S in mercaptoacetylene (C#CS) 449.8, C-H in C=Cc1c[nH]c2ccccc12 472.8
ΔH = 968.1 - 922.6 = 45.5 kJ/mol

COC(=O)CN(C)C(=O)CC#N + hydrogen sulfide (S) -> N#CCS + COC(=O)CN(C)C=O
Broken: C-C in COC(=O)CN(C)C(=O)CC#N 325.9, S-H in hydrogen sulfide (S) 380.5
Formed: C-S in N#CCS 269.4, C-H in COC(=O)CN(C)C=O 398.3
ΔH = 706.4 - 667.7 = 38.7 kJ/mol